**Reaction thermochemistry (calculated, isolated molecules, 298.15 K, ±3 kJ/mol)**

reaction: reaction enthalpy (kJ/mol), Gibbs energy of reaction (kJ/mol)
- CP(C)BCB(O)O + chlorine (ClCl) ⇌ CP(C)BC(Cl)B(O)O + hydrogen chloride (Cl): -118.3, -114.4
- CP(C)BCB(O)O + chlorine (ClCl) ⇌ CP(BCB(O)O)CCl + hydrogen chloride (Cl): -109.6, -103.0